## Computed conformers of CC(=O)O/C=N/C(=O)CC(F)F (gas phase, atoms numbered as in the SMILES, hydrogens last, ±0.004 eV)

conformer: shape | ΔE (eV)
1: C1-C2-O4-C5 -178°; C2-O4-C5-N6 -176°; C5-N6-C7-O8 45°; N6-C7-C9-C10 164°; C7-C9-C10-F11 -71° | 0.000
2: C1-C2-O4-C5 179°; C2-O4-C5-N6 177°; C5-N6-C7-O8 -44°; N6-C7-C9-C10 -41°; C7-C9-C10-F11 -60° | 0.011
3: C1-C2-O4-C5 -180°; C2-O4-C5-N6 -177°; C5-N6-C7-O8 61°; N6-C7-C9-C10 68°; C7-C9-C10-F11 -72° | 0.089
4: C1-C2-O4-C5 180°; C2-O4-C5-N6 180°; C5-N6-C7-O8 0°; N6-C7-C9-C10 -180°; C7-C9-C10-F11 60° | 0.172